## Calculated reaction energies (isolated molecules, 298.15 K, ±3 kJ/mol)

reaction: reaction enthalpy (kJ/mol), Gibbs energy of reaction (kJ/mol)
CC(=O)C1CCCC(C=O)O1 + methylamine (CN) → CN=C(C)C1CCCC(C=O)O1 + water (O): -4, 0
CC(=O)C1CCCC(C=O)O1 + methane (C) → CC1CCCC(C=O)O1 + acetaldehyde (CC=O): 27, 19
CC(=O)C1CCCC(C=O)O1 + water (O) → CC(O)(O)C1CCCC(C=O)O1: -30, 21
CC(=O)C1CCCC(C=O)O1 + methanol (CO) → COC(C)(O)C1CCCC(C=O)O1: -34, 24
CC(=O)C1CCCC(C=O)O1 + chlorine (ClCl) → CC(=O)C1CCCC(Cl)(C=O)O1 + hydrogen chloride (Cl): -139, -134
CC(=O)C1CCCC(C=O)O1 + hydrogen cyanide (C#N) → CC(O)(C#N)C1CCCC(C=O)O1: -55, -6
CC(=O)C1CCCC(C=O)O1 + hydroxylamine (NO) → CC(=O)C1CCCC(C=NO)O1 + water (O): -57, -48
CC(=O)C1CCCC(C=O)O1 + methylamine (CN) → CN=CC1CCCC(C(C)=O)O1 + water (O): -24, -18
CCC=CC(=O)CC(=O)OC + hydrogen chloride (Cl) → CCCC(Cl)C(=O)CC(=O)OC: -47, -2
CCC=CC(=O)CC(=O)OC + hydrogen cyanide (C#N) → CCC=CC(O)(C#N)CC(=O)OC: -45, 4
CCC=CC(=O)CC(=O)OC + 1,3-butadiene (C=CC=C) → CCC1CC=CCC1C(=O)CC(=O)OC: -155, -91
CCC=CC(=O)CC(=O)OC + water (O) → CCCC(O)C(=O)CC(=O)OC: -38, 11
CCC=CC(=O)CC(=O)OC + hydroxylamine (NO) → CCC=CC(CC(=O)OC)=NO + water (O): -50, -43
CCC=CC(=O)CC(=O)OC + water (O) → CCC=CC(O)(O)CC(=O)OC: -27, 24
CCC=CC(=O)CC(=O)OC + water (O) → CCC(O)CC(=O)CC(=O)OC: -42, 7
CCC=CC(=O)CC(=O)OC + hydrogen bromide (Br) → CCCC(Br)C(=O)CC(=O)OC: -60, -14
CC(O)C(=O)OCc1ccccc1 + nitric acid (O[N+](=O)[O-]) → CC(O)C(=O)OCc1cccc([N+](=O)[O-])c1 + water (O): -124, -117
CC(O)C(=O)OCc1ccccc1 → CC(=O)C(=O)OCc1ccccc1 + hydrogen ([H][H]): 90, 51
CC(O)C(=O)OCc1ccccc1 + chlorine (ClCl) → CC(O)C(=O)OCc1cccc(Cl)c1 + hydrogen chloride (Cl): -122, -119
CC(O)C(=O)OCc1ccccc1 + methane (C) → 2-propanol (CC(C)O) + O=COCc1ccccc1: 39, 29
CC(O)C(=O)OCc1ccccc1 + nitric acid (O[N+](=O)[O-]) → CC(O)C(=O)OCc1ccccc1[N+](=O)[O-] + water (O): -116, -109
CC(O)C(=O)OCc1ccccc1 + methane (C) → COC(=O)C(C)O + toluene (Cc1ccccc1): 18, 3
CC(O)C(=O)OCc1ccccc1 + chlorine (ClCl) → CC(O)(Cl)C(=O)OCc1ccccc1 + hydrogen chloride (Cl): -134, -129
CC(O)C(=O)OCc1ccccc1 + water (O) → lactic acid (CC(O)C(=O)O) + benzyl alcohol (OCc1ccccc1): 20, 10
CCCC1CO1 + water (O) → CCCC(O)CO: -92, -48
CCCC1CO1 + chlorine (ClCl) → CC(Cl)CC1CO1 + hydrogen chloride (Cl): -134, -131
CCCC1CO1 + chlorine (ClCl) → CCCC1(Cl)CO1 + hydrogen chloride (Cl): -134, -131
CCCC1CO1 + methane (C) → methyloxirane (CC1CO1) + propane (CCC): 11, 6